Isomers, calculated (isolated molecules, 298.15 K)

C7H8O3 (±0.8 kJ/mol)

{"isomer": "O=CCC(=O)/C=C/[C@H]1CO1", "enthalpy_above_the_lowest_of_these_kj_per_mol": 0}
{"isomer": "O=CCC(=O)/C=C\\[C@H]1CO1", "enthalpy_above_the_lowest_of_these_kj_per_mol": 6}

C10H17P (±0.9 kJ/mol)

{"isomer": "C=C(C)/C=C/[C@H]1C[C@H]1P(C)C", "enthalpy_above_the_lowest_of_these_kj_per_mol": 0}
{"isomer": "C=C(C)/C=C/[C@H]1C[C@@H]1P(C)C", "enthalpy_above_the_lowest_of_these_kj_per_mol": 3}
{"isomer": "C=C(C)/C=C\\[C@H]1C[C@@H]1P(C)C", "enthalpy_above_the_lowest_of_these_kj_per_mol": 13}
{"isomer": "C=C(C)/C=C\\[C@H]1C[C@H]1P(C)C", "enthalpy_above_the_lowest_of_these_kj_per_mol": 15}

C11H14BNO2 (±1 kJ/mol)

{"isomer": "Nc1ccc(/C=C(/B(O)O)C2CC2)cc1", "enthalpy_above_the_lowest_of_these_kj_per_mol": 0}
{"isomer": "Nc1ccc(/C=C(\\B(O)O)C2CC2)cc1", "enthalpy_above_the_lowest_of_these_kj_per_mol": 7}

C12H21NO3S (±1.1 kJ/mol)

{"isomer": "COC(=O)[C@H]1CCNC[C@H]2S[C@@H](CO)C[C@H]2C1", "enthalpy_above_the_lowest_of_these_kj_per_mol": 0}
{"isomer": "COC(=O)[C@H]1CCNC[C@@H]2S[C@H](CO)C[C@H]2C1", "enthalpy_above_the_lowest_of_these_kj_per_mol": 4}
{"isomer": "COC(=O)[C@H]1CCNC[C@H]2S[C@H](CO)C[C@@H]2C1", "enthalpy_above_the_lowest_of_these_kj_per_mol": 4}
{"isomer": "COC(=O)[C@H]1CCNC[C@H]2S[C@H](CO)C[C@H]2C1", "enthalpy_above_the_lowest_of_these_kj_per_mol": 7}

C9H16N2O (±2 kJ/mol)

{"isomer": "C=CN1CC[C@H](N(C)C)CC1=O", "enthalpy_above_the_lowest_of_these_kj_per_mol": 0}
{"isomer": "CN(C)N1C[C@H](C2CC2)CC1=O", "enthalpy_above_the_lowest_of_these_kj_per_mol": 99}

C9H16O2Si (±0.9 kJ/mol)

{"isomer": "C=CO[C@H](/C=C/C=O)[Si](C)(C)C", "enthalpy_above_the_lowest_of_these_kj_per_mol": 0}
{"isomer": "C=CO[C@H](/C=C\\C=O)[Si](C)(C)C", "enthalpy_above_the_lowest_of_these_kj_per_mol": 6}

C11H8ClNO3 (±3 kJ/mol)

{"isomer": "O=C(O)[C@H](Cl)c1cccc2nc(O)ccc12", "enthalpy_above_the_lowest_of_these_kj_per_mol": 0}
{"isomer": "CC(=O)Oc1cc(-c2ccc(Cl)cc2)on1", "enthalpy_above_the_lowest_of_these_kj_per_mol": 206}
{"isomer": "C#Cc1nc(C(C)=O)cc(Cl)c1OCC=O", "enthalpy_above_the_lowest_of_these_kj_per_mol": 366}

C10H13N (±0.9 kJ/mol)

{"isomer": "CC/C=C/C=C/C=C/CC#N", "enthalpy_above_the_lowest_of_these_kj_per_mol": 0}
{"isomer": "CC/C=C/C=C\\C=C\\CC#N", "enthalpy_above_the_lowest_of_these_kj_per_mol": 5}
{"isomer": "CC/C=C/C=C/C=C\\CC#N", "enthalpy_above_the_lowest_of_these_kj_per_mol": 8}
{"isomer": "CC/C=C/C=C\\C=C/CC#N", "enthalpy_above_the_lowest_of_these_kj_per_mol": 15}